Reaction energies, calculated (gas phase, 298.15 K, machine-learned potential, ±0.7 kcal/mol)

reaction	type	ΔH (kcal/mol)
C=CCCN(C)C(C)=O + C (methane) ⇌ C=CCCN(C)C=O + CC (ethane)	exchange of groups with methane	6.6
C=CCN(C)C(=O)CC + ClCl (chlorine) ⇌ C=CC(Cl)N(C)C(=O)CC + Cl (hydrogen chloride)	chlorination of a saturated carbon	-30.4
C=CCN(C)C(=O)CC(=O)OC + [H][H] (hydrogen) ⇌ CCCN(C)C(=O)CC(=O)OC	hydrogenation of the C=C bond	-30.2
C=CCN(C)C(=O)CC(C)(C)C + O (water) ⇌ C=CCNC + CC(C)(C)CC(=O)O	hydrolysis of the C(=O)-N bond	5.0
C=CCN(C)C(=O)CC(C)C + Br (hydrogen bromide) ⇌ CC(C)CC(=O)N(C)CCCBr	addition of hydrogen bromide to the C=C bond	-17.0
C=CCN(C)C(=O)CC(F)(F)F + C (methane) ⇌ C=CCN(C)C(=O)CC + FC(F)F (fluoroform)	exchange of groups with methane	6.0